Computed tautomers (isolated molecules, 298.15 K, ±1.4 to 3 kJ/mol):

tautomer A: tautomer B | ΔH (A to B) (kJ/mol) | ΔG (A to B) (kJ/mol) | B at equilibrium (%)
O=C1OCCC1[SiH3]: OC1=C([SiH3])CCO1 | 81 | 81 | <1
CS(=O)(=O)C(NC(=O)c1ccccc1)[N+](=O)[O-]: CS(=O)(=O)C(N=C(O)c1ccccc1)[N+](=O)[O-] | 37 | 39 | <1
CS(=O)(=O)C(NC(=O)c1ccccc1)[N+](=O)[O-]: CS(=O)(=O)C(NC(=O)c1ccccc1)=[N+]([O-])O | 52 | 55 | <1
CS(=O)(=O)C(NC(=O)c1ccccc1)[N+](=O)[O-]: CS(=O)(=O)C(N=C(O)c1ccccc1)=[N+]([O-])O | 71 | 76 | <1